# Reaction energies, calculated (isolated molecules, 298.15 K, from a machine-learned potential, ±0.8 kcal/mol)

reaction,type,reaction enthalpy (kcal/mol),Gibbs energy of reaction (kcal/mol)
CN(C)C1CCCC(OP(=O)(O)O)C1 + chlorine (ClCl) → CN(C)C1CCCC(OP(=O)(O)O)C1Cl + hydrogen chloride (Cl),chlorination of a saturated carbon,-28.8,-28.0
CN(C)C1CCCC(OP(=O)(O)O)C1 + water (O) → CN(C)C1CCCC(O)C1 + phosphoric acid (O=P(O)(O)O),hydrolysis of the phosphate,8.0,4.3
CN(C)C1CCCC(S)C1 + chlorine (ClCl) → CN(C)C1CCCC(S)(Cl)C1 + hydrogen chloride (Cl),chlorination of a saturated carbon,-30.5,-29.8
CN(C)C1CCCC(S)C1 + chlorine (ClCl) → CN(C)C1CCC(Cl)C(S)C1 + hydrogen chloride (Cl),chlorination of a saturated carbon,-31.7,-31.2
CN(C)C1CCCC([N+](=O)[O-])C1 + 3 hydrogen ([H][H]) → CN(C)C1CCCC(N)C1 + 2 water (O),reduction of the nitro group with hydrogen,-101.9,-98.7
CN(C)C1CCCC([N+](=O)[O-])C1 + chlorine (ClCl) → CN(C)C1CCCC([N+](=O)[O-])C1Cl + hydrogen chloride (Cl),chlorination of a saturated carbon,-28.5,-27.6
COC(=O)C1CCCC(Br)C1 + ammonia (N) → COC(=O)C1CCCC(N)C1 + hydrogen bromide (Br),exchange of bromine for amino,5.5,5.9
COC(=O)C1CCCC(Br)C1 + water (O) → methanol (CO) + O=C(O)C1CCCC(Br)C1,hydrolysis of the C(=O)-O bond,5.0,3.8
COC(=O)C1CCCC(C#N)C1 + methane (C) → hydrogen cyanide (C#N) + COC(=O)C1CCCC(C)C1,exchange of groups with methane,9.4,9.0
COC(=O)C1CCCC(C#N)C1 + chlorine (ClCl) → COC(=O)C1CCCC(C#N)C1Cl + hydrogen chloride (Cl),chlorination of a saturated carbon,-29.2,-28.3
COC(=O)C1CCCC(C(=O)OO)C1 + methane (C) → CC1CCCC(C(=O)OO)C1 + methyl formate (COC=O),exchange of groups with methane,8.2,5.9
COC(=O)C1CCCC(C(=O)OO)C1 + water (O) → methanol (CO) + O=C(O)C1CCCC(C(=O)OO)C1,hydrolysis of the C(=O)-O bond,6.2,4.7
COC(=O)C1CCCC(C(C)(C)C)C1 + chlorine (ClCl) → COC(=O)C1(Cl)CCCC(C(C)(C)C)C1 + hydrogen chloride (Cl),chlorination of a saturated carbon,-29.3,-28.4
COC(=O)C1CCCC(C(C)(C)C)C1 + methane (C) → ethane (CC) + COC(=O)C1CCCC(C(C)C)C1,exchange of groups with methane,3.9,2.3